Conformers (calculated, gas phase, atoms numbered as in the SMILES, hydrogens last, ±0.1 kcal/mol)

**CC(=O)OC/C(CC#N)=N/O**

conformer: shape, relative energy (kcal/mol)
1: C1-C2-O4-C5 -177°; C2-O4-C5-C6 92°; O4-C5-C6-C7 -63°; C5-C6-C7-C8 81°; C6-N10-O11-H19 -180°, 0.00
2: C1-C2-O4-C5 -172°; C2-O4-C5-C6 153°; O4-C5-C6-C7 -58°; C5-C6-C7-C8 -6°; C6-N10-O11-H19 -180°, 0.68
3: C1-C2-O4-C5 178°; C2-O4-C5-C6 67°; O4-C5-C6-C7 -107°; C5-C6-C7-C8 -27°; C6-N10-O11-H19 -178°, 1.94
4: C1-C2-O4-C5 -179°; C2-O4-C5-C6 -173°; O4-C5-C6-C7 55°; C5-C6-C7-C8 -99°; C6-N10-O11-H19 -179°, 2.01

**CC(=O)OC/C(CC#N)=N\O**

1: C1-C2-O4-C5 -179°; C2-O4-C5-C6 -88°; O4-C5-C6-C7 36°; C5-C6-C7-C8 -65°; C6-N10-O11-H19 177°, 0.00
2: C1-C2-O4-C5 -179°; C2-O4-C5-C6 -85°; O4-C5-C6-C7 26°; C5-C6-C7-C8 -62°; C6-N10-O11-H19 178°, 0.02
3: C1-C2-O4-C5 -173°; C2-O4-C5-C6 132°; O4-C5-C6-C7 -6°; C5-C6-C7-C8 -58°; C6-N10-O11-H19 -180°, 0.37
4: C1-C2-O4-C5 178°; C2-O4-C5-C6 66°; O4-C5-C6-C7 -117°; C5-C6-C7-C8 -58°; C6-N10-O11-H19 178°, 0.66

**C=C[C@H](CCl)O/C=C/[C@@H]1CO1**

1: C1-C2-C3-C4 -103°; C2-C3-C4-Cl5 175°; C2-C3-O6-C7 -77°; C3-O6-C7-C8 3°; C7-C8-C9-C10 -156°, 0.00
2: C1-C2-C3-C4 -109°; C2-C3-C4-Cl5 77°; C2-C3-O6-C7 -159°; C3-O6-C7-C8 -1°; C7-C8-C9-C10 73°, 1.15
3: C1-C2-C3-C4 -122°; C2-C3-C4-Cl5 65°; C2-C3-O6-C7 -68°; C3-O6-C7-C8 -166°; C7-C8-C9-C10 74°, 1.30
4: C1-C2-C3-C4 -118°; C2-C3-C4-Cl5 173°; C2-C3-O6-C7 -72°; C3-O6-C7-C8 -168°; C7-C8-C9-C10 73°, 1.41
5: C1-C2-C3-C4 -110°; C2-C3-C4-Cl5 70°; C2-C3-O6-C7 -161°; C3-O6-C7-C8 -161°; C7-C8-C9-C10 71°, 1.77